**Bonds broken and formed (computed, gas phase, 298.15 K, bond dissociation enthalpies in kJ/mol, ±2 kJ/mol)**

C=CCC(=N)c1ccc(C)cc1 + ammonia (N) → C=CN + CC(=N)c1ccc(C)cc1; broken C-C in C=CCC(=N)c1ccc(C)cc1 384.7, N-H in ammonia (N) 448.6; formed C-N in C=CN 427.3, C-H in CC(=N)c1ccc(C)cc1 391.2; ΔH 833.3 - 818.5 = 14.8 kJ/mol

S=CCC1CCC1 + hydrogen peroxide (OO) → water (O) + OC(=S)CC1CCC1; broken H-C in S=CCC1CCC1 383.3, O-O in hydrogen peroxide (OO) 209.5; formed H-O in water (O) 496.4, C-O in OC(=S)CC1CCC1 437.6; ΔH 592.8 - 934.0 = -341.2 kJ/mol